**Isomers (computed, gas phase, 298.15 K)**

**C17H24O (±1.2 kJ/mol)**

isomer: relative enthalpy (kJ/mol)
- CC(C)(C)[C@H]1C[C@@H](Cc2ccccc2)CCC1=O: 0
- CC(C)(C)[C@H]1C[C@H](Cc2ccccc2)CCC1=O: 10

**C11H11N3O5S (±4 kJ/mol)**

- COC(=O)c1cc([N+](=O)[O-])c(SC(N)=O)c2c1NCC2: 166
- CC(=O)Nc1cccc(/C(S)=N\O/C=N\OC(=O)O)c1: 206
- C#C[C@H]1C[C@@H](OC(=O)c2nnns2)C[C@H](C(=O)O)CO1: 285
- COC(=O)c1ccc2c(CO)nc(S(N)(=O)=O)nc2c1: 0
- C[C@H](CC(=O)O)c1c(OC[N+](=O)[O-])cnc2scnc12: 226

**C16H26N4OSi (±1.3 kJ/mol)**

- C[Si](C)(C)[C@H]1N[C@@H](CC(=O)c2cnncn2)[C@H]2CCCC[C@@H]21: 0
- C[Si](C)(C)[C@H]1N[C@H](CC(=O)c2cnncn2)[C@@H]2CCCC[C@@H]21: 1
- C[Si](C)(C)[C@H]1N[C@H](CC(=O)c2cnncn2)[C@@H]2CCCC[C@H]21: 14
- C[Si](C)(C)[C@H]1N[C@H](CC(=O)c2cnncn2)[C@H]2CCCC[C@H]21: 1

**C12H21F5N2O2S2 (±1.4 kJ/mol)**

- CC[C@]1(N)SC[C@](O)(OC(F)(F)F)[C@@H](C(F)F)[C@]1(C)SCNC: 13
- CC[C@]1(N)SC[C@](O)(OC(F)(F)F)[C@H](C(F)F)[C@]1(C)SCNC: 13
- CC[C@]1(N)SC[C@@](O)(OC(F)(F)F)[C@H](C(F)F)[C@]1(C)SCNC: 0

**C13H11F3O (±1.1 kJ/mol)**

- C=CCC(=O)/C=C\c1ccc(C(F)(F)F)cc1: 15
- C=CCC(=O)/C=C/c1ccc(C(F)(F)F)cc1: 0

**C13H16O (±1 kJ/mol)**

- CC[C@H]1CC[C@@H](c2ccccc2)C1=O: 2
- CC[C@H]1CC[C@H](c2ccccc2)C1=O: 0